Acidities of CC(=O)c1nc(C(=O)O)cc(C(C)(C)C)n1, calculated (gas phase, 298.15 K, ±0.03 eV):

ion formed                             atom  deprotonation enthalpy (eV)
CC(=O)c1nc(C(=O)[O-])cc(C(C)(C)C)n1    O     14.462
[CH2-]C(=O)c1nc(C(=O)O)cc(C(C)(C)C)n1  C     15.232